Computed enthalpies of isomers (gas phase, 298.15 K, machine-learned potential, ±0.011 eV):

C14H15ClO:

isomer: enthalpy above the lowest of these (eV)
O=C(/C=C/C1CCC1)Cc1ccc(Cl)cc1: 0.000
O=C(/C=C\C1CCC1)Cc1ccc(Cl)cc1: 0.095

C13H22O:

C=C[C@H](COC)C[C@@H](C=C)C1CCC1: 0.000
C=C[C@H](COC)C[C@H](C=C)C1CCC1: 0.012